**Tautomers, calculated (isolated molecules, 298.15 K, machine-learned potential, ±2 kJ/mol)**

tautomer A	tautomer B	ΔH (A to B) (kJ/mol)	ΔG (A to B) (kJ/mol)	B at equilibrium (%)
CC(=O)Nc1cc(CN)ncn1	C=C(O)Nc1cc(CN)ncn1	86.7	91.0	<1
CC(=O)Nc1cc(CN)ncn1	C=C(O)N=c1cc(CN)[nH]cn1	140.2	145.7	<1
CC(=O)Nc1cc(CN)ncn1	C=C(O)N=c1cc(CN)nc[nH]1	135.4	139.8	<1
CC(=O)Nc1cc(CN)ncn1	CC(=O)N=c1cc(CN)[nH]cn1	82.1	82.9	<1
CN(C)N1CCC(CN)CC1=O	CN(C)N1CCC(CN)C=C1O	80.1	84.5	<1